Proton affinities of CC(=O)c1ccccc1O (computed, gas phase, 298.15 K, from a machine-learned potential, ±2 kJ/mol)

| ion formed | atom | proton affinity (kJ/mol) |
| --- | --- | --- |
| CC(=[OH+])c1ccccc1O | O | 866.6 |